Computed isomers (isolated molecules, 298.15 K)

C16H17N5O (±0.3 kcal/mol)

isomer: relative enthalpy (kcal/mol)
- NC(=O)[C@H]1C[C@@H](/C=C\c2ccnnn2)CCc2ccncc21: 3.6
- NC(=O)[C@H]1C[C@H](/C=C/c2ccnnn2)CCc2ccncc21: 0.0
- NC(=O)[C@H]1C[C@@H](/C=C/c2ccnnn2)CCc2ccncc21: 2.7
- NC(=O)[C@H]1C[C@H](/C=C\c2ccnnn2)CCc2ccncc21: 0.1

C13H26N6O2S (±0.3 kcal/mol)

- CN(C)[C@]1(Nc2cn[nH]c2)CC[C@H](NO)[C@@](C)(C[C@H](O)S)N1: 3.1
- CN(C)[C@]1(Nc2cn[nH]c2)CC[C@H](NO)[C@](C)(C[C@@H](O)S)N1: 5.2
- CN(C)[C@]1(Nc2cn[nH]c2)CC[C@H](NO)[C@@](C)(C[C@@H](O)S)N1: 3.2
- CN(C)[C@]1(Nc2cn[nH]c2)CC[C@H](NO)[C@](C)(C[C@H](O)S)N1: 0.0

C13H17NO2 (±0.3 kcal/mol)

- CN(C)[C@H]1C(=O)OC[C@H]1Cc1ccccc1: 1.5
- CN(C)[C@H]1C(=O)OC[C@@H]1Cc1ccccc1: 0.0

C7H15NO (±0.4 kcal/mol)

- NC[C@@H]1CC[C@@H](O)CC1: 0.0
- NC[C@H]1CC[C@H](CO)C1: 8.3
- CN(C)[C@H]1CC[C@@H](O)C1: 14.6

C9H16OS (±0.5 kcal/mol)

- C1CC[C@H]2CSCOC[C@@H]2C1: 6.4
- C1CC[C@H]2CCO[C@@H]2CSC1: 9.6
- CC(C)(C)[C@]1(C=O)CCCS1: 0.0
- C1CC[C@H]2SCC[C@@H]2COC1: 10.9
- C1CC[C@H]2OCSCC[C@@H]2C1: 4.4
- OCC[C@H]1CS[C@@H]2CCC[C@H]12: 0.1
- C1CC[C@H]2COCC[C@@H]2SC1: 7.7
- C1CC[C@H]2CSCC[C@H]2OC1: 5.8
- C1CC[C@H]2CCCS[C@H]2OC1: 6.8
- CO[C@H]1CC[C@H]2CSC[C@@H]2C1: 3.4
- C1CCC[C@H]2SCO[C@@H]2CC1: 11.2
- C1C[C@H]2CCSC[C@@H]2CCO1: 7.7

C3H5ClOS (±0.3 kcal/mol)

- CSC(=O)CCl: 0.0
- CS[C@H]1O[C@@H]1Cl: 31.0
- OCCC(=S)Cl: 15.9
- COC(=S)CCl: 13.7

C10H12O4 (±0.6 kcal/mol)

- C#C[C@H]1C[C@H](C(=O)O)CC[C@H]1C(=O)O: 5.1
- O=C(O)[C@H](CCO)Oc1ccccc1: 0.0
- O=C(CCO)OCOc1ccccc1: 4.2

C9H13N3O2 (±0.6 kcal/mol)

- CC(=O)N[C@]1(C)CCc2onnc2C1: 49.8
- Cc1nccn1C(=O)[C@H]1CCNCO1: 40.1
- CC(=O)Nc1cc(O)nc(C(C)C)n1: 0.0
- C#C[C@H]1C[C@@H](NC(C)=O)N(C(N)=O)C1: 36.6